## Bond lengths and angles, computed (gas phase, atoms numbered as in the SMILES, hydrogens last)

### CCc1cccc(C(=O)NCBr)c1

bond: length (Å)
C1-C2: 1.528
C2-C3: 1.504
C3:C4: 1.395
C4:C5: 1.390
C5:C6: 1.390
C6:C7: 1.395
C7-C8: 1.492
C8=O9: 1.215
C8-N10: 1.375
N10-C11: 1.409
C11-Br12: 1.979
C7:C13: 1.393
C13:C3: 1.392

angle: value (degrees)
C1-C2-C3: 111.6
C2-C3-C4: 121.0
C2-C3-C13: 120.5
C4-C3-C13: 118.5
C3-C4-C5: 120.9
C4-C5-C6: 120.1
C5-C6-C7: 119.6
C6-C7-C8: 123.0
C6-C7-C13: 119.8
C8-C7-C13: 117.2
C7-C8-O9: 122.5
C7-C8-N10: 115.8
O9-C8-N10: 121.6
C8-N10-C11: 120.7

### FC(F)(F)CP

bond: length (Å)
F1-C2: 1.342
C2-F3: 1.338
C2-F4: 1.338
C2-C5: 1.503
C5-P6: 1.853

angle: value (degrees)
F1-C2-F3: 106.9
F1-C2-F4: 106.9
F1-C2-C5: 110.9
F3-C2-F4: 107.3
F3-C2-C5: 112.3
F4-C2-C5: 112.3
C2-C5-P6: 117.0

### CS(=O)(=O)[C@@H]1CCN(S)C(=O)C1

bond: length (Å)
C1-S2: 1.766
S2=O3: 1.434
S2=O4: 1.435
S2-C5: 1.789
C5-C6: 1.522
C6-C7: 1.515
C7-N8: 1.460
N8-S9: 1.723
N8-C10: 1.359
C10=O11: 1.223
C10-C12: 1.517
C12-C5: 1.519

angle: value (degrees)
C1-S2-O3: 108.0
C1-S2-O4: 108.1
C1-S2-C5: 104.5
O3-S2-O4: 120.1
O3-S2-C5: 107.2
O4-S2-C5: 107.9
S2-C5-C6: 108.1
S2-C5-C12: 112.1
C6-C5-C12: 109.4
C5-C6-C7: 108.9
C6-C7-N8: 111.6
C7-N8-S9: 114.4
C7-N8-C10: 125.8
S9-N8-C10: 118.4

### CC(=O)[C@@H]1CC[C@@H](CC#N)C1=O

bond: length (Å)
C1-C2: 1.500
C2=O3: 1.210
C2-C4: 1.524
C4-C5: 1.525
C5-C6: 1.533
C6-C7: 1.525
C7-C8: 1.526
C8-C9: 1.464
C9#N10: 1.156
C7-C11: 1.525
C11=O12: 1.205
C11-C4: 1.534

angle: value (degrees)
C1-C2-O3: 123.1
C1-C2-C4: 116.2
O3-C2-C4: 120.7
C2-C4-C5: 115.5
C2-C4-C11: 110.9
C5-C4-C11: 104.3
C4-C5-C6: 104.7
C5-C6-C7: 103.5
C6-C7-C8: 117.8
C6-C7-C11: 103.7
C8-C7-C11: 111.9
C7-C8-C9: 111.2
C8-C9-N10: 177.5
C7-C11-O12: 124.9

### O=CO[C@@H](O)Oc1nnco1

bond: length (Å)
O1=C2: 1.195
C2-O3: 1.353
O3-C4: 1.417
C4-O5: 1.346
C4-O6: 1.440
O6-C7: 1.318
C7:N8: 1.291
N8:N9: 1.405
N9:C10: 1.281
C10:O11: 1.364
O11:C7: 1.341

angle: value (degrees)
O1-C2-O3: 125.6
C2-O3-C4: 115.8
O3-C4-O5: 109.7
O3-C4-O6: 107.2
O5-C4-O6: 114.0
C4-O6-C7: 115.7
O6-C7-N8: 130.1
O6-C7-O11: 115.6
N8-C7-O11: 114.3
C7-N8-N9: 105.2
N8-N9-C10: 105.7
N9-C10-O11: 113.6
C10-O11-C7: 101.2

### Nc1ccc2c(c1)CN(/C=N/O)[C@@H](OC(F)(F)F)O2

bond: length (Å)
N1-C2: 1.400
C2:C3: 1.399
C3:C4: 1.384
C4:C5: 1.387
C5:C6: 1.385
C6:C7: 1.393
C6-C8: 1.501
C8-N9: 1.457
N9-C10: 1.380
C10=N11: 1.275
N11-O12: 1.411
N9-C13: 1.415
C13-O14: 1.454
O14-C15: 1.346
C15-F16: 1.330
C15-F17: 1.338
C15-F18: 1.323
C13-O19: 1.375
C7:C2: 1.391
O19-C5: 1.387

angle: value (degrees)
N1-C2-C3: 120.4
N1-C2-C7: 120.9
C3-C2-C7: 118.7
C2-C3-C4: 120.6
C3-C4-C5: 119.7
C4-C5-C6: 121.0
C4-C5-O19: 117.1
C6-C5-O19: 121.9
C5-C6-C7: 118.8
C5-C6-C8: 120.6
C7-C6-C8: 120.7
C6-C7-C2: 121.3
C6-C8-N9: 109.4
C8-N9-C10: 117.4